Relaxed molecules: calculated positions (Å); atoms in the order of the SMILES, hydrogens last

## CC(=O)CCC(=O)OCS

atom	x (Å)	y (Å)	z (Å)
C1	2.409	2.871	-0.160
C2	1.954	1.513	-0.628
O3	2.539	0.904	-1.497
C4	0.729	0.948	0.053
C5	0.383	-0.442	-0.435
C6	-0.821	-1.002	0.267
O7	-1.450	-0.451	1.136
O8	-1.123	-2.228	-0.199
C9	-2.268	-2.836	0.401
S10	-3.837	-2.200	-0.205
H11	2.724	2.809	0.882
H12	3.236	3.217	-0.772
H13	1.584	3.582	-0.204
H14	-0.103	1.637	-0.108
H15	0.896	0.953	1.132
H16	1.217	-1.128	-0.288
H17	0.188	-0.448	-1.507
H18	-2.217	-2.730	1.479
H19	-2.219	-3.880	0.113
H20	-3.821	-1.090	0.540

## CC(=O)NCC(=O)OCCCO

atom	x (Å)	y (Å)	z (Å)
C1	-1.630	-4.104	2.247
C2	-0.885	-3.636	1.022
O3	-0.342	-4.409	0.252
N4	-0.854	-2.296	0.826
C5	-0.178	-1.738	-0.311
C6	-0.317	-0.239	-0.276
O7	-0.905	0.369	0.586
O8	0.291	0.318	-1.321
C9	0.236	1.757	-1.391
C10	1.298	2.380	-0.510
C11	1.272	3.889	-0.605
O12	1.536	4.244	-1.957
H13	-2.053	-3.287	2.827
H14	-0.945	-4.674	2.871
H15	-2.426	-4.774	1.932
H16	-1.305	-1.654	1.454
H17	0.882	-1.997	-0.314
H18	-0.590	-2.115	-1.248
H19	0.407	1.991	-2.437
H20	-0.758	2.087	-1.096
H21	2.280	2.017	-0.816
H22	1.129	2.088	0.526
H23	2.026	4.313	0.061
H24	0.292	4.266	-0.294
H25	1.538	5.198	-2.029